Tautomers, calculated (gas phase, 298.15 K, ±0.4 kcal/mol)

tautomer A: tautomer B, ΔH (A to B) (kcal/mol), ΔG (A to B) (kcal/mol)
C=C(C=CF)C(C)=O: C=C(O)C(=C)C=CF, 11.8, 12.0
CC(O)CC[N+](=O)[O-]: CC(O)CC=[N+]([O-])O, 11.2, 11.8
C#CCOC(C)=O: C#CCOC(=C)O, 26.0, 26.8